Computed reaction thermochemistry (isolated molecules, 298.15 K, from a machine-learned potential, ±0.6 kcal/mol):

reaction	reaction enthalpy (kcal/mol)
CC(=O)OCC=O + C#N -> CC(=O)OCC(O)C#N	-15.5
CC(=O)OCC=O + [H][H] -> CC(=O)OCCO	-20.0
CC(C)(C)Br + N -> CC(C)(C)N + Br	5.3
CC(C)(C)Br + ClCl -> CC(C)(Br)CCl + Cl	-28.0
CC(=O)N=C[N+](=O)[O-] + [H][H] -> CC(=O)NC[N+](=O)[O-]	-40.4
CC(=O)N=C[N+](=O)[O-] + C -> CC + O=CN=C[N+](=O)[O-]	11.4
O=C(CO)C(O)CCl + ClCl -> O=C(CO)C(O)(Cl)CCl + Cl	-31.9
O=C(CO)C(O)CCl + ClCl -> O=C(CO)C(O)C(Cl)Cl + Cl	-25.9
C=C(C1CO1)C(C)(C)C + BrBr -> CC(C)(C)C(Br)(CBr)C1CO1	-23.2
C=C(C1CO1)C(C)(C)C + O -> C=C(C(O)CO)C(C)(C)C	-20.9
OCc1ccnc(O)c1 -> O=Cc1ccnc(O)c1 + [H][H]	16.0
OCc1ccnc(O)c1 + C -> CO + Cc1ccnc(O)c1	4.0